Computed positions (Å) and forces (eV/Å, ±0.009), a distorted molecule. Atoms in the order of the SMILES, hydrogens last

# C#CC[C@@H]1C(=O)NC(=O)[C@@H]1B(O)O

Energy above the relaxed shape: 1.21 eV

{"atoms": ["C", "C", "C", "C", "C", "O", "N", "C", "O", "C", "B", "O", "O", "H", "H", "H", "H", "H", "H", "H", "H"],
 "positions": [[2.03, -0.61, -1.5], [1.23, 0.24, -1.45], [0.13, 1.31, -1.3], [-0.45, 1.29, 0.18], [0.64, 1.62, 1.14], [1.24, 2.66, 1.13], [0.97, 0.61, 1.88], [0.13, -0.51, 1.64], [0.27, -1.61, 2.1], [-0.9, -0.16, 0.59], [-1.22, -1.31, -0.4], [-0.98, -2.63, -0.15], [-1.84, -0.93, -1.63], [2.77, -1.43, -1.48], [0.73, 2.31, -1.53], [-0.55, 1.15, -2.12], [-1.22, 1.98, 0.12], [1.57, 0.57, 2.61], [-1.82, 0.09, 1.21], [-0.53, -2.62, 0.69], [-2.04, -1.66, -2.16]],
 "forces": [[3.13, -3.47, 0.07], [-3.85, 3.63, 0.49], [3.69, 0.72, -0.05], [1.08, -2.63, -2.84], [0.19, 3.36, -2.06], [0.28, 1.18, 0.18], [-3.19, -4.5, -0.44], [0.32, -0.2, -0.72], [0.33, 0.0, 0.65], [-0.45, 2.34, 1.92], [-1.11, -0.44, -2.69], [-0.31, 1.21, -0.39], [1.06, 0.85, 2.64], [-0.72, 0.89, -0.15], [-1.51, -1.8, 0.81], [-0.61, 0.0, 0.41], [-1.47, 1.36, 0.55], [2.42, 0.26, 2.33], [0.61, -0.82, -0.59], [0.38, -0.58, 0.77], [-0.29, -1.36, -0.87]]}